Isomers of C10H19NO2, computed (isolated molecules, 298.15 K, machine-learned potential, ±1 kJ/mol)

isomer,ΔH relative to the lowest isomer listed (kJ/mol)
CC(=O)O[C@@H]1CCCC[C@H]1N(C)C,0.0
CC(=O)O[C@@H]1CCCC[C@@H]1N(C)C,8.0